**Computed isomers of C7H9NO (isolated molecules, 298.15 K, ±0.19 kcal/mol)**

isomer	relative enthalpy (kcal/mol)
C=C[C@H](O)/C=C/CC#N	0.0
C=C[C@H](O)/C=C\CC#N	2.9